**Conformers, calculated (isolated molecules, atoms numbered as in the SMILES, hydrogens last, ±0.1 kcal/mol)**

C=C[C@H](Cc1ccccc1)O/C=C/[SiH3]

conformer: shape | ΔE (kcal/mol)
1: C1-C2-C3-C4 -110°; C2-C3-C4-C5 175°; C3-C4-C5-C6 -89°; C2-C3-O11-C12 -79°; C3-O11-C12-C13 0° | 0.00
2: C1-C2-C3-C4 -108°; C2-C3-C4-C5 75°; C3-C4-C5-C6 -90°; C2-C3-O11-C12 -158°; C3-O11-C12-C13 2° | 0.29
3: C1-C2-C3-C4 -106°; C2-C3-C4-C5 -55°; C3-C4-C5-C6 -81°; C2-C3-O11-C12 -75°; C3-O11-C12-C13 0° | 0.33
4: C1-C2-C3-C4 111°; C2-C3-C4-C5 -60°; C3-C4-C5-C6 -82°; C2-C3-O11-C12 -79°; C3-O11-C12-C13 5° | 0.67
5: C1-C2-C3-C4 -116°; C2-C3-C4-C5 65°; C3-C4-C5-C6 -101°; C2-C3-O11-C12 -70°; C3-O11-C12-C13 176° | 0.69

C=C[C@H](Cc1ccccc1)O/C=C\[SiH3]

1: C1-C2-C3-C4 -119°; C2-C3-C4-C5 175°; C3-C4-C5-C6 -92°; C2-C3-O11-C12 -71°; C3-O11-C12-C13 -177° | 0.00
2: C1-C2-C3-C4 -119°; C2-C3-C4-C5 176°; C3-C4-C5-C6 87°; C2-C3-O11-C12 -74°; C3-O11-C12-C13 175° | 0.01
3: C1-C2-C3-C4 -116°; C2-C3-C4-C5 67°; C3-C4-C5-C6 -99°; C2-C3-O11-C12 -67°; C3-O11-C12-C13 -174° | 0.46
4: C1-C2-C3-C4 -112°; C2-C3-C4-C5 179°; C3-C4-C5-C6 -86°; C2-C3-O11-C12 -139°; C3-O11-C12-C13 -173° | 0.59